Conformers, calculated (gas phase, atoms numbered as in the SMILES, hydrogens last, ±0.4 kJ/mol)

**C=Cc1ccc2nc(N)[nH]c2c1**

conformer: shape, energy above the lowest (kJ/mol)
- 1: C1-C2-C3-C4 -179°; N7-C8-N9-H18 -140°, 0.00
- 2: C1-C2-C3-C4 0°; N7-C8-N9-H18 -11°, 0.05

**C=Cc1ccc2nc(NC(C)=O)[nH]c2c1**

- 1: C1-C2-C3-C4 -2°; N7-C8-N9-C10 180°; C8-N9-C10-C11 -179°; hydrogen bond N13-H···O12 2.04 Å, 0.00
- 2: C1-C2-C3-C4 -173°; N7-C8-N9-C10 -180°; C8-N9-C10-C11 180°; hydrogen bond N13-H···O12 2.04 Å, 0.51
- 3: C1-C2-C3-C4 171°; N7-C8-N9-C10 -2°; C8-N9-C10-C11 -2°, 30.88